## Tautomeric equilibria (calculated, isolated molecules, 298.15 K, ±0.015 eV)

tautomer A: tautomer B, ΔH (A to B) (eV), ΔG (A to B) (eV)
CC(C)CC(=N)C#N: CC(C)C=C(N)C#N, 0.022, 0.016
CC(C)CC=N: CC(C)C=CN, 0.093, 0.092
CCC(=N)C(N)=O: CC=C(N)C(N)=O, 0.099, 0.090
CCC(=N)C(N)=O: CCC(=N)C(=N)O, 0.452, 0.483
CCC(=N)C(N)=O: CC=C(N)C(=N)O, 0.677, 0.678
CCC(C)=N: C=C(N)CC, 0.195, 0.221
CCCC(=N)CC#N: CCC=C(N)CC#N, 0.156, 0.144
CCCC(=N)CC#N: CCCC(N)=CC#N, -0.239, -0.242
CCCC(=N)CCl: CCCC(N)=CCl, -0.020, -0.003
CCCC(=N)CCl: CCC=C(N)CCl, 0.054, 0.057
CN(C)CC(=N)C(N)=O: CN(C)CC(=N)C(=N)O, 0.447, 0.474
CN(C)CC(=N)C(N)=O: CN(C)C=C(N)C(N)=O, 0.070, 0.082
CN(C)CC(=N)C(N)=O: CN(C)C=C(N)C(=N)O, 0.465, 0.499
CN(C)CC(=N)c1cccs1: CN(C)C=C(N)c1cccs1, 0.125, 0.107